## Conformers of O=C1OC[C@@H](CCO)[C@H]1S, calculated (gas phase, atoms numbered as in the SMILES, hydrogens last, machine-learned potential, ±0.1 kcal/mol)

conformer: shape | ΔE (kcal/mol)
- 1: C4-C5-C6-C7 -180°; C5-C6-C7-O8 59°; C6-C7-O8-H18 -179°; C5-C9-S10-H20 162° | 0.00
- 2: C4-C5-C6-C7 -64°; C5-C6-C7-O8 -58°; C6-C7-O8-H18 -70°; C5-C9-S10-H20 162° | 1.13
- 3: C4-C5-C6-C7 55°; C5-C6-C7-O8 -72°; C6-C7-O8-H18 92°; C5-C9-S10-H20 156° | 1.48
- 4: C4-C5-C6-C7 -65°; C5-C6-C7-O8 -54°; C6-C7-O8-H18 -174°; C5-C9-S10-H20 142° | 1.77
- 5: C4-C5-C6-C7 -73°; C5-C6-C7-O8 -60°; C6-C7-O8-H18 -69°; C5-C9-S10-H20 138° | 1.92